## Tautomeric equilibria (computed, gas phase, 298.15 K, from a machine-learned potential, ±0.3 kcal/mol)

| tautomer A | tautomer B | ΔH (A to B) (kcal/mol) | ΔG (A to B) (kcal/mol) |
| --- | --- | --- | --- |
| N=C1CC(Cl)=NN1 | Nc1cc(Cl)n[nH]1 | -12.2 | -12.5 |
| N=c1cc(Cl)[nH][nH]1 | Nc1cc(Cl)n[nH]1 | -19.6 | -20.3 |
| NC1=NN=C(Cl)C1 | Nc1cc(Cl)n[nH]1 | -11.5 | -11.8 |
| Nc1cc(Cl)[nH]n1 | Nc1cc(Cl)n[nH]1 | 1.1 | 0.8 |